# Calculated vibrations (gas phase, harmonic)

## N#CSc1cccc(O)c1, C7H5NOS

Frequencies (harmonic, cm-1): 24, 110, 173, 225, 243, 365, 377, 382, 433, 443, 498, 536, 575, 690, 694, 715, 786, 861, 892, 904, 988, 1012, 1095, 1120, 1179, 1208, 1292, 1342, 1356, 1483, 1529, 1641, 1650, 2205, 3180, 3190, 3204, 3220, 3835
Zero-point energy: 273 kJ/mol
Entropy at 298.15 K (vibrations below 60 cm^-1 counted as 60): 391.7 J/(mol K)
Rotational constants (GHz): 2.037, 0.839, 0.594

## N#CSc1nonc1/C(=N\c1oc(F)nc1F)C(=O)O, C8HF2N5O4S

Frequencies (harmonic, cm-1): 19, 30, 48, 70, 83, 94, 108, 123, 142, 192, 219, 237, 258, 277, 322, 371, 382, 385, 402, 424, 460, 534, 571, 593, 624, 629, 663, 688, 692, 701, 713, 736, 748, 753, 800, 883, 908, 935, 1009, 1046, 1055, 1117, 1177, 1256, 1301, 1382, 1404, 1415, 1453, 1470, 1567, 1650, 1669, 1681, 1813, 2218, 3669
Zero-point energy: 276 kJ/mol
Entropy at 298.15 K (vibrations below 60 cm^-1 counted as 60): 557.9 J/(mol K)
Rotational constants (GHz): 0.454, 0.218, 0.172